**Computed bond dissociation enthalpy by substituent (isolated molecules, 298.15 K, ±1.8 kJ/mol)**

substituent: molecule, product, bond dissociation enthalpy (kJ/mol)
fluoro: FCOCBr, [O]CF + [CH2]Br, 350.9
acetoxy: CC(=O)OCOCBr, CC(=O)OC[O] + [CH2]Br, 354.5
hydroxy: OCOCBr, [O]CO + [CH2]Br, 358.2
carbamoyl: NC(=O)COCBr, NC(=O)C[O] + [CH2]Br, 359.2
acetyl: CC(=O)COCBr, CC(=O)C[O] + [CH2]Br, 359.2
chloro: ClCOCBr, [O]CCl + [CH2]Br, 359.4
bromo: BrCOCBr, [CH2]Br + [O]CBr, 359.8
methoxy: COCOCBr, COC[O] + [CH2]Br, 360.0
methylthio: CSCOCBr, CSC[O] + [CH2]Br, 360.7
trifluoromethyl: FC(F)(F)COCBr, [O]CC(F)(F)F + [CH2]Br, 362.9
nitro: O=[N+]([O-])COCBr, [O]C[N+](=O)[O-] + [CH2]Br, 363.0
formyl: O=CCOCBr, [O]CC=O + [CH2]Br, 363.1
amino: NCOCBr, NC[O] + [CH2]Br, 363.5
tert-butyl: CC(C)(C)COCBr, CC(C)(C)C[O] + [CH2]Br, 363.7
dimethylamino: CN(C)COCBr, CN(C)C[O] + [CH2]Br, 363.9
mercapto: SCOCBr, [O]CS + [CH2]Br, 364.1
H: COCBr, C[O] + [CH2]Br, 364.9
cyclopropyl: BrCOCC1CC1, [CH2]Br + [O]CC1CC1, 365.2
isopropyl: CC(C)COCBr, CC(C)C[O] + [CH2]Br, 365.4
benzyl: BrCOCCc1ccccc1, [CH2]Br + [O]CCc1ccccc1, 365.6
ethyl: CCCOCBr, CCC[O] + [CH2]Br, 365.9
hydroxymethyl: OCCOCBr, [O]CCO + [CH2]Br, 366.1
acetamido: CC(=O)NCOCBr, CC(=O)NC[O] + [CH2]Br, 366.2
methyl: CCOCBr, CC[O] + [CH2]Br, 366.4
aminomethyl: NCCOCBr, NCC[O] + [CH2]Br, 366.6
fluoromethyl: FCCOCBr, [O]CCF + [CH2]Br, 367.3
vinyl: C=CCOCBr, C=CC[O] + [CH2]Br, 368.0
phenyl: BrCOCc1ccccc1, [CH2]Br + [O]Cc1ccccc1, 368.2
carboxy: O=C(O)COCBr, [O]CC(=O)O + [CH2]Br, 368.4
ethynyl: C#CCOCBr, C#CC[O] + [CH2]Br, 369.5
cyano: N#CCOCBr, N#CC[O] + [CH2]Br, 370.0
methylsulfonyl: CS(=O)(=O)COCBr, CS(=O)(=O)C[O] + [CH2]Br, 370.1
4-aminophenyl: Nc1ccc(COCBr)cc1, Nc1ccc(C[O])cc1 + [CH2]Br, 370.8
methoxycarbonyl: COC(=O)COCBr, COC(=O)C[O] + [CH2]Br, 371.9